Calculated isomers (gas phase, 298.15 K, ±1 kJ/mol):

**C11H21N3O3S2**

| isomer | enthalpy above the lowest of these (kJ/mol) |
| --- | --- |
| NC(=O)[C@@]1(S)CCC[C@@H](S(=O)(=O)[C@H]2CCCCN2)N1 | 14.3 |
| NC(=O)[C@@]1(S)CCC[C@H](S(=O)(=O)[C@H]2CCCCN2)N1 | 12.3 |
| NC(=O)[C@@]1(S)CCC[C@H](S(=O)(=O)[C@@H]2CCCCN2)N1 | 0.0 |
| NC(=O)[C@@]1(S)CCC[C@@H](S(=O)(=O)[C@@H]2CCCCN2)N1 | 6.4 |

**C9H15NO3**

| isomer | enthalpy above the lowest of these (kJ/mol) |
| --- | --- |
| C=CO[C@@H](/C=C/COC)NC(C)=O | 0.0 |
| C=CO[C@@H](/C=C\COC)NC(C)=O | 1.2 |

**C11H20N2O2S2**

| isomer | enthalpy above the lowest of these (kJ/mol) |
| --- | --- |
| CC(=O)[C@@]12CC[C@@H](SCS)[C@]1(O)C[C@H](NN)C2 | 6.7 |
| CC(=O)[C@@]12CC[C@@H](SCS)[C@]1(O)C[C@@H](NN)C2 | 0.0 |
| CC(=O)[C@@]12CC[C@@H](SCS)[C@@]1(O)C[C@H](NN)C2 | 46.7 |
| CC(=O)[C@@]12CC[C@@H](SCS)[C@@]1(O)C[C@@H](NN)C2 | 60.3 |

**C6H10N2O**

| isomer | enthalpy above the lowest of these (kJ/mol) |
| --- | --- |
| C=CC/N=C/CC(N)=O | 0.0 |
| C=CC/N=C\CC(N)=O | 19.5 |